Calculated bond dissociation enthalpy by substituent (isolated molecules, 298.15 K, ±0.02 eV):

substituent      molecule               product                         bond dissociation enthalpy (eV)
bromo            NC(CBr)CC1CC1          [NH2] + BrC[CH]CC1CC1           3.617
methylsulfonyl   CS(=O)(=O)CC(N)CC1CC1  CS(=O)(=O)C[CH]CC1CC1 + [NH2]   3.685
benzyl           NC(CCc1ccccc1)CC1CC1   [NH2] + [CH](CCc1ccccc1)CC1CC1  3.721
chloro           NC(CCl)CC1CC1          [NH2] + ClC[CH]CC1CC1           3.726
methylthio       CSCC(N)CC1CC1          CSC[CH]CC1CC1 + [NH2]           3.727
mercapto         NC(CS)CC1CC1           [NH2] + SC[CH]CC1CC1            3.736
trifluoromethyl  NC(CC1CC1)CC(F)(F)F    [NH2] + FC(F)(F)C[CH]CC1CC1     3.753
ethyl            CCCC(N)CC1CC1          CCC[CH]CC1CC1 + [NH2]           3.754
formyl           NC(CC=O)CC1CC1         [NH2] + O=CC[CH]CC1CC1          3.773
vinyl            C=CCC(N)CC1CC1         C=CC[CH]CC1CC1 + [NH2]          3.778
cyclopropyl      NC(CC1CC1)CC1CC1       [NH2] + [CH](CC1CC1)CC1CC1      3.786
methoxycarbonyl  COC(=O)CC(N)CC1CC1     COC(=O)C[CH]CC1CC1 + [NH2]      3.789
fluoro           NC(CF)CC1CC1           [NH2] + FC[CH]CC1CC1            3.791
phenyl           NC(Cc1ccccc1)CC1CC1    [NH2] + [CH](Cc1ccccc1)CC1CC1   3.792
acetyl           CC(=O)CC(N)CC1CC1      CC(=O)C[CH]CC1CC1 + [NH2]       3.799
methoxy          COCC(N)CC1CC1          COC[CH]CC1CC1 + [NH2]           3.806
amino            NCC(N)CC1CC1           NC[CH]CC1CC1 + [NH2]            3.825
carboxy          NC(CC(=O)O)CC1CC1      [NH2] + O=C(O)C[CH]CC1CC1       3.846
hydroxymethyl    NC(CCO)CC1CC1          [NH2] + OCC[CH]CC1CC1           3.849
carbamoyl        NC(=O)CC(N)CC1CC1      NC(=O)C[CH]CC1CC1 + [NH2]       3.863